# Computed bonds broken and formed (gas phase, 298.15 K, bond dissociation enthalpies in kJ/mol, ±2 kJ/mol)

CC(N)CCN(C)C + O -> CN(C)CCC(N)O + C: ΔH 3 kJ/mol
  broken: C-C in CC(N)CCN(C)C 352, O-H in O 496
  formed: C-O in CN(C)CCC(N)O 407, C-H in C 438

CC(N)CC[N+](=O)[O-] + C -> CC + NCCC[N+](=O)[O-]: ΔH 25 kJ/mol
  broken: C-C in CC(N)CC[N+](=O)[O-] 351, C-H in C 438
  formed: C-C in CC 377, C-H in NCCC[N+](=O)[O-] 387

CC(O)CCCN + BrBr -> CC(O)Br + NCCCBr: ΔH -28 kJ/mol
  broken: C-C in CC(O)CCCN 373, Br-Br in BrBr 192
  formed: C-Br in CC(O)Br 292, C-Br in NCCCBr 301

CC(O)CCCc1ccccc1 + ClCl -> OC(CCl)CCCc1ccccc1 + Cl: ΔH -123 kJ/mol
  broken: C-H in CC(O)CCCc1ccccc1 430, Cl-Cl in ClCl 242
  formed: C-Cl in OC(CCl)CCCc1ccccc1 364, H-Cl in Cl 431

CC(O)CCCl + O -> OO + CCCCCl: ΔH 276 kJ/mol
  broken: O-C in CC(O)CCCl 404, O-H in O 496
  formed: O-O in OO 210, C-H in CCCCCl 414